Geometry, computed (gas phase, Å, at the energy minimum)

C=Cc1nonc1C[C@H](C[C@H]1NCCC[C@@H]1O)C(=O)OC, C14H21N3O4

Rotational constants (GHz): 0.451, 0.199, 0.154

42
C=Cc1nonc1C[C@H](C[C@H]1NCCC[C@@H]1O)C(=O)OC
C -2.669 -0.823 -1.546
C 2.518 -1.439 0.352
C 1.567 -0.426 -0.191
H 1.391 -4.718 0.954
O -1.382 3.144 -1.679
H -2.686 2.237 -0.344
C 1.544 0.708 2.036
N 3.463 -3.272 1.179
H -0.470 0.667 -1.680
H -2.327 1.367 -3.229
H -2.031 -1.093 -2.392
H 0.929 -0.891 -0.940
N 3.759 -1.121 0.593
C 3.325 2.106 2.597
N -1.791 -0.367 -0.470
H 0.426 2.131 0.041
C -3.677 0.231 -1.987
H -2.340 -0.223 0.372
H 3.924 1.268 2.943
H -3.169 -1.733 -1.216
H -3.663 2.317 -2.597
C 1.172 -3.699 0.665
H -0.936 3.558 -0.938
H -0.840 -4.114 0.283
H 2.802 2.549 3.440
C -2.065 1.987 -1.216
C -2.958 1.524 -2.350
C 0.683 0.185 0.906
H 3.946 2.840 2.098
H -0.359 -2.358 0.009
C -0.210 1.303 0.358
H -4.382 0.414 -1.170
H 2.147 0.361 -0.671
C 2.324 -2.810 0.728
O 1.495 0.319 3.175
H -0.845 1.671 1.172
O 2.389 1.658 1.609
H -4.258 -0.133 -2.835
O 4.352 -2.243 1.106
C -1.096 0.874 -0.805
C -0.066 -3.360 0.294
H 0.064 -0.595 1.346

C=Cc1nonc1OC[C@]1(S(N)(=O)=O)C[C@H](C=C)CCCC[C@H]1C, C16H25N3O4S

Rotational constants (GHz): 0.389, 0.142, 0.135

49
C=Cc1nonc1OC[C@]1(S(N)(=O)=O)C[C@H](C=C)CCCC[C@H]1C
H -1.684 -3.909 0.520
C -0.733 -1.156 3.169
C -1.230 -4.226 1.448
N 1.203 -1.460 -2.145
H -0.870 0.864 1.487
C 0.286 -0.346 3.975
C -0.857 2.089 -4.285
S 1.592 -0.640 -0.771
H -0.857 2.526 -0.306
C -0.486 -3.418 2.203
H -0.446 -2.330 -0.120
O -2.923 1.527 -4.436
H 2.428 3.091 -4.190
O 2.249 0.586 -1.100
H 0.422 3.258 -5.548
C 0.417 2.701 -4.621
H -1.902 0.543 -0.790
H -1.193 -1.868 3.856
H -1.328 -0.870 -1.692
N -1.915 2.226 -5.039
O 2.244 -1.601 0.065
H 1.549 1.372 4.001
C -0.621 -1.516 0.586
C -0.152 -1.965 1.972
O -0.420 0.904 -2.190
H 0.912 2.502 -0.343
H -1.553 -0.518 2.830
H 1.758 -2.302 -2.207
C 0.745 0.981 3.375
C 0.060 0.950 0.919
H 1.271 -0.876 -2.967
H 1.544 2.060 -2.937
H -0.133 -0.147 4.963
C 1.228 0.876 1.930
H 1.912 1.696 1.707
H -1.409 -5.246 1.753
H 0.935 -1.900 2.007
H 1.164 -0.979 4.139
H 0.056 3.077 1.090
H 1.817 -0.032 1.816
C -0.039 -0.241 -0.067
N -2.487 0.931 -3.271
C 0.039 2.342 0.285
C 1.519 2.606 -3.869
H -0.080 -3.817 3.128
C -1.236 1.269 -3.175
C -1.019 0.053 -1.204
H -0.068 1.712 3.429
H -1.707 -1.375 0.622

C=Cc1nonc1OC[C@]1(S(N)(=O)=O)C[C@H](C=C)CCCC[C@@H]1C, C16H25N3O4S

Rotational constants (GHz): 0.327, 0.178, 0.155

49
C=Cc1nonc1OC[C@]1(S(N)(=O)=O)C[C@H](C=C)CCCC[C@@H]1C
H 2.420 -0.114 -0.575
C 2.480 -1.934 0.550
H 2.049 1.178 0.935
H 0.606 -1.631 2.418
C -3.092 0.702 -0.885
O -0.435 1.062 -2.291
H 3.333 -0.444 1.859
H -0.256 -0.881 -1.034
H 0.050 0.624 3.172
C -1.378 0.863 0.755
C 2.694 -1.328 1.937
H 0.001 -1.334 0.618
H 3.266 -2.057 2.513
C 0.889 2.770 1.722
C 1.837 -1.037 -0.503
N -4.624 0.953 -2.454
H 3.454 -2.253 0.175
H -2.644 -2.149 -0.811
H 1.134 3.424 0.894
N -0.520 3.173 -0.943
H -1.734 1.888 0.814
H 1.592 -1.211 3.778
H 1.729 1.026 3.328
C 0.368 -0.676 -0.167
C 1.021 0.498 2.684
H -0.124 3.004 2.053
C 1.424 -0.979 2.725
H -1.488 3.164 -1.246
S 0.260 1.770 -1.258
C 1.052 1.288 1.362
O -4.226 2.156 -1.950
H 1.876 -2.841 0.654
C 1.860 -1.651 -1.880
C -4.106 -1.377 -2.127
C 2.281 -2.873 -2.204
H 2.680 -3.562 -1.474
H 0.020 3.958 -1.278
C 0.075 0.776 0.268
H -3.566 -3.383 -1.837
H -4.852 -1.597 -2.878
O -2.271 0.073 -0.053
H 1.462 -1.010 -2.661
N -3.269 1.987 -0.967
H 2.236 -3.214 -3.228
O 1.643 2.107 -1.419
H -1.428 0.409 1.741
C -3.398 -2.355 -1.555
C -3.944 0.034 -1.826
H 1.565 3.006 2.542

C=Cc1nonc1OC[C@]1(S(N)(=O)=O)C[C@@H](C=C)CCCC[C@H]1C, C16H25N3O4S

Rotational constants (GHz): 0.328, 0.178, 0.151

49
C=Cc1nonc1OC[C@]1(S(N)(=O)=O)C[C@@H](C=C)CCCC[C@H]1C
H -3.404 0.025 -1.540
H -4.664 0.214 0.782
H -4.370 1.409 -1.118
H 4.590 -2.599 2.466
O 1.989 -0.437 -0.006
H -1.038 2.169 -3.576
C -0.629 0.342 0.741
H -2.156 2.545 -0.332
C -3.606 0.400 0.588
H -3.386 -1.745 0.583
O -0.056 3.450 0.344
H 1.419 2.782 2.161
O 1.965 2.726 -0.922
C 3.196 -1.047 2.767
C 2.753 -1.479 -0.312
N 1.646 2.083 1.468
N 4.192 -3.129 -0.049
H -0.468 -3.181 -0.922
C 3.842 -1.953 2.027
H 1.682 0.431 -1.854
H -1.286 1.103 1.159
H 3.420 -0.948 3.819
H -2.638 2.483 -1.996
S 0.934 2.464 0.034
C -0.358 2.187 -2.724
C -0.302 -3.175 0.148
H 0.206 -4.030 0.572
H 0.622 1.864 -3.066
C -2.298 1.860 -1.167
H 2.441 -0.400 2.346
C -2.844 -0.874 0.959
C -0.938 1.289 -1.624
H 0.115 0.121 1.502
H -1.139 0.322 -2.096
C 3.604 -2.168 0.611
C -3.450 0.882 -0.860
H 0.588 -0.904 -1.440
N 2.835 -2.026 -1.488
O 3.734 -3.062 -1.333
H -1.507 -1.041 -0.680
C 0.073 0.946 -0.479
C -0.705 -2.157 0.907
C 1.100 -0.022 -1.055
C -1.420 -0.938 0.403
H -3.328 1.219 1.256
H -0.516 -2.185 1.977
H -0.270 3.218 -2.386
H -2.815 -0.974 2.048
H 2.640 1.939 1.358

C=Cc1nonc1OC[C@]1(S(N)(=O)=O)C[C@@H](C=C)CCCC[C@@H]1C, C16H25N3O4S

Rotational constants (GHz): 0.319, 0.170, 0.147

49
C=Cc1nonc1OC[C@]1(S(N)(=O)=O)C[C@@H](C=C)CCCC[C@@H]1C
H 3.233 -1.866 -0.034
C -1.397 -2.723 -0.105
H -0.363 1.263 -1.871
O -1.419 1.447 0.550
H 2.125 -4.196 -0.471
C -2.666 3.527 0.211
H 1.358 1.546 2.594
H 1.887 -0.453 0.622
C 0.977 -0.405 -1.352
H 3.515 -2.744 -1.504
C 2.292 -1.030 -1.798
H -1.726 -0.245 -0.582
H -2.144 5.554 0.698
H 0.679 -3.969 1.190
C -0.364 -2.180 0.892
C -0.400 4.374 0.671
O -4.490 2.597 -0.422
C -2.523 2.104 0.197
O -1.290 -0.369 3.299
C 1.247 1.328 -3.182
C 0.985 -0.062 0.154
H 0.256 5.194 0.918
H -2.360 -0.316 1.075
H 1.016 1.022 0.269
C 1.648 -3.218 -0.550
C 0.950 -2.984 0.804
N 0.402 1.358 2.852
H 2.176 -1.359 -2.834
H 0.865 2.196 -3.701
H -1.167 -2.502 -1.145
C 2.742 -2.217 -0.944
H 0.045 3.405 0.496
N -3.888 3.795 -0.166
H -0.775 -2.436 1.871
H -2.401 -2.359 0.103
C -0.218 -0.614 0.921
C 0.573 0.795 -2.164
S -0.005 -0.214 2.695
H 0.204 -1.158 -1.515
C -1.717 4.572 0.555
N -3.630 1.545 -0.191
H 2.186 0.921 -3.530
O 1.131 -0.944 3.163
C -1.525 0.011 0.458
H -1.423 -3.809 -0.005
H 3.080 -0.273 -1.797
H -0.269 1.994 2.446
H 0.920 -3.320 -1.359
H 1.668 -2.581 1.518

C=Cc1nonc1S(=O)(=O)c1ncccc1NC, C10H10N4O3S

Rotational constants (GHz): 0.673, 0.290, 0.253

28
C=Cc1nonc1S(=O)(=O)c1ncccc1NC
H 1.467 -3.403 -1.640
C -1.010 -1.101 -1.281
C -2.694 -1.257 -3.053
C 1.287 2.114 1.726
H 3.180 2.439 3.633
C 1.536 1.319 2.926
S -1.127 0.872 0.713
H 2.666 0.986 4.662
N 2.045 3.107 1.340
N -2.190 -0.707 -1.818
H 0.868 0.485 3.079
O 1.488 3.594 0.185
O -2.157 1.454 -0.096
N 0.732 -0.866 0.406
C -0.418 -0.496 -0.151
H -3.610 -0.734 -3.308
N 0.371 2.901 -0.157
C 0.909 -2.574 -1.231
O -1.392 0.508 2.067
C -0.281 -2.188 -1.811
C 0.232 1.997 0.770
H 2.329 -2.157 0.353
H -1.986 -1.138 -3.877
H -2.572 0.160 -1.479
C 1.395 -1.886 -0.119
H -0.657 -2.712 -2.676
C 2.517 1.600 3.786
H -2.928 -2.317 -2.946